Computed bond dissociation enthalpies of CC(=O)NN1CCC(C#N)C1 (gas phase, 298.15 K, machine-learned potential, ±2 kJ/mol):

bond: radicals formed; bond dissociation enthalpy (kJ/mol)
C-C: [CH3] (methyl radical) + N#CC1CCN(N[C]=O)C1; 371.9
C-N: C[C]=O (acetyl radical) + N#CC1CCN([NH])C1; 322.4
N-N: CC([NH])=O + N#CC1CC[N]C1; 291.0
C-C: CC(=O)NN1C[CH]CC1 + [C]#N; 495.1
C-H: [CH2]C(=O)NN1CCC(C#N)C1 + [H] (hydrogen atom); 412.8
N-H: CC(=O)[N]N1CCC(C#N)C1 + [H] (hydrogen atom); 347.2
C-H: CC(=O)NN1[CH]CC(C#N)C1 + [H] (hydrogen atom); 393.2
C-H: CC(=O)NN1C[CH]C(C#N)C1 + [H] (hydrogen atom); 419.6
C-H: CC(=O)NN1CC[C](C#N)C1 + [H] (hydrogen atom); 380.4
C-H: CC(=O)NN1[CH]C(C#N)CC1 + [H] (hydrogen atom); 395.6